## Computed enthalpies of isomers of C12H21N3O4S3 (gas phase, 298.15 K, ±0.3 kcal/mol)

| isomer | enthalpy above the lowest of these (kcal/mol) |
| --- | --- |
| CSCCO[C@H](C[C@](C)(CN)c1nsnc1C=O)S(C)(=O)=O | 0.0 |
| CSCCO[C@H](C[C@@](C)(CN)c1nsnc1C=O)S(C)(=O)=O | 1.8 |